# Calculated vibrations (gas phase, harmonic)

## C=CCO/C=C/C(C)C, C8H14O

Harmonic vibrations (cm^-1): 46, 63, 109, 110, 195, 211, 231, 251, 291, 296, 360, 450, 466, 548, 575, 661, 824, 880, 929, 939, 946, 960, 972, 974, 993, 1015, 1054, 1123, 1139, 1162, 1210, 1236, 1271, 1295, 1321, 1344, 1350, 1397, 1400, 1418, 1420, 1455, 1494, 1496, 1508, 1509, 1516, 1697, 1711, 2991, 3023, 3026, 3026, 3030, 3097, 3103, 3116, 3118, 3157, 3169, 3170, 3191, 3258
Zero-point energy: 5.536 eV
Entropy at 298.15 K (vibrations below 60 cm^-1 counted as 60): 427.2 J/(mol K)
Rotational constants (GHz): 4.824, 0.568, 0.564

## C=CCO/C=C\C(C)C, C8H14O

Harmonic vibrations (cm^-1): 9, 23, 74, 103, 133, 233, 252, 259, 287, 341, 387, 405, 452, 558, 631, 722, 751, 836, 928, 930, 934, 948, 952, 974, 976, 1013, 1032, 1134, 1140, 1171, 1197, 1206, 1263, 1310, 1317, 1345, 1357, 1387, 1399, 1416, 1444, 1465, 1494, 1496, 1504, 1509, 1516, 1694, 1721, 3024, 3026, 3028, 3063, 3096, 3104, 3104, 3114, 3117, 3144, 3156, 3168, 3179, 3239
Zero-point energy: 5.529 eV
Entropy at 298.15 K (vibrations below 60 cm^-1 counted as 60): 432.0 J/(mol K)
Rotational constants (GHz): 3.951, 0.639, 0.612

## NC(=O)[C@@H]1C[C@H]1/C=C/c1ccc(Cl)cc1, C12H12ClNO

Harmonic vibrations (cm^-1): 16, 33, 51, 53, 98, 144, 164, 220, 222, 234, 279, 318, 347, 388, 413, 430, 451, 507, 523, 565, 620, 643, 688, 719, 756, 802, 820, 835, 846, 860, 893, 906, 961, 965, 979, 984, 1000, 1032, 1076, 1082, 1113, 1121, 1124, 1141, 1182, 1199, 1224, 1238, 1271, 1292, 1313, 1326, 1342, 1395, 1437, 1454, 1495, 1532, 1614, 1628, 1644, 1705, 1760, 3138, 3147, 3148, 3174, 3180, 3181, 3192, 3212, 3213, 3250, 3608, 3748
Zero-point energy: 5.806 eV
Entropy at 298.15 K (vibrations below 60 cm^-1 counted as 60): 507.5 J/(mol K)
Rotational constants (GHz): 1.972, 0.147, 0.146

## NC(=O)[C@@H]1C[C@H]1/C=C\c1ccc(Cl)cc1, C12H12ClNO

Harmonic vibrations (cm^-1): 25, 32, 53, 76, 104, 136, 197, 222, 246, 301, 320, 341, 346, 393, 418, 428, 485, 554, 559, 604, 625, 640, 692, 740, 748, 761, 804, 821, 836, 846, 868, 938, 968, 976, 987, 996, 1014, 1034, 1072, 1081, 1108, 1119, 1121, 1123, 1151, 1198, 1208, 1233, 1248, 1278, 1310, 1332, 1368, 1422, 1436, 1459, 1499, 1530, 1609, 1630, 1642, 1684, 1756, 3143, 3145, 3147, 3163, 3179, 3181, 3199, 3211, 3214, 3247, 3596, 3731
Zero-point energy: 5.822 eV
Entropy at 298.15 K (vibrations below 60 cm^-1 counted as 60): 495.9 J/(mol K)
Rotational constants (GHz): 0.864, 0.347, 0.268

## Cn1cc(O[C@@]2(C)NC[C@H]3CC[C@]3(C)O2)cn1, C12H19N3O2

Harmonic vibrations (cm^-1): 24, 33, 57, 73, 123, 155, 180, 209, 234, 243, 281, 298, 306, 332, 353, 367, 388, 415, 450, 473, 500, 527, 572, 597, 628, 652, 671, 695, 715, 727, 777, 793, 834, 848, 849, 876, 888, 919, 943, 952, 976, 998, 1007, 1028, 1047, 1073, 1076, 1101, 1113, 1134, 1152, 1158, 1172, 1192, 1209, 1212, 1221, 1234, 1266, 1278, 1288, 1294, 1320, 1348, 1369, 1396, 1414, 1415, 1434, 1452, 1459, 1480, 1483, 1490, 1491, 1494, 1499, 1506, 1514, 1520, 1528, 1533, 1614, 3004, 3056, 3056, 3063, 3070, 3071, 3091, 3119, 3125, 3134, 3134, 3147, 3152, 3161, 3162, 3165, 3262, 3291, 3556
Zero-point energy: 8.416 eV
Entropy at 298.15 K (vibrations below 60 cm^-1 counted as 60): 521.7 J/(mol K)
Rotational constants (GHz): 0.948, 0.315, 0.280

## CNC(=O)NC1CCC1, C6H12N2O

Harmonic vibrations (cm^-1): 35, 74, 108, 121, 154, 201, 272, 336, 373, 401, 464, 515, 660, 745, 778, 782, 812, 921, 932, 952, 974, 990, 1079, 1116, 1153, 1156, 1179, 1196, 1222, 1248, 1255, 1259, 1266, 1284, 1305, 1400, 1459, 1480, 1482, 1492, 1495, 1519, 1525, 1562, 1763, 3041, 3050, 3057, 3074, 3076, 3120, 3121, 3135, 3150, 3158, 3615, 3628
Zero-point energy: 5.004 eV
Entropy at 298.15 K (vibrations below 60 cm^-1 counted as 60): 409.7 J/(mol K)
Rotational constants (GHz): 5.243, 0.772, 0.712